**Reaction enthalpies from bond strengths, calculated (isolated molecules, 298.15 K, bond dissociation enthalpies in kJ/mol, from a machine-learned potential, ±2 kJ/mol)**

COC(=O)COCC(C)=O + methane (C) → ethane (CC) + COC(=O)COCC=O: ΔH 45.0 kJ/mol
  broken: C-C in COC(=O)COCC(C)=O 354.1, C-H in methane (C) 438.0
  formed: C-C in ethane (CC) 376.5, C-H in COC(=O)COCC=O 370.6